Relaxed molecules, computed positions (Å). Atoms in the order of the SMILES, hydrogens last

Positions:
C1 1.900 -1.869 -1.357
C2 0.873 -1.689 -0.753
C3 -0.352 -1.438 0.002
C4 -0.203 -0.257 0.978
C5 0.048 1.041 0.259
N6 1.164 1.493 -0.143
C7 -1.154 1.897 -0.044
F8 -1.754 2.271 1.117
F9 -2.073 1.168 -0.737
H10 2.795 -2.041 -1.903
H11 -0.610 -2.332 0.568
H12 -1.173 -1.245 -0.689
H13 -1.112 -0.176 1.572
H14 0.628 -0.453 1.653
H15 1.917 0.847 0.095
H16 -0.893 2.783 -0.616

Bonds of each atom but hydrogen, with their lengths:
C1: C2 1.205, H10 1.062
C2: C1 1.205, C3 1.461
C3: C2 1.461, C4 1.539, H11 1.089, H12 1.090
C4: C3 1.539, C5 1.505, H13 1.089, H14 1.088
C5: C4 1.505, N6 1.269, C7 1.506
N6: C5 1.269, H15 1.020
C7: C5 1.506, F8 1.359, F9 1.362, H16 1.086
F8: C7 1.359
F9: C7 1.362

Double bond: C5=N6
Triple bond: C1#C2

SMILES: C#CCCC(=N)C(F)F


Positions:
N1 -2.819 1.583 -0.727
C2 -1.758 1.432 -0.293
C3 -0.407 1.191 0.212
C4 0.546 0.788 -0.923
C5 0.326 -0.724 -1.062
C6 0.193 -1.221 0.376
S7 1.856 -1.464 1.080
C8 -0.448 -0.060 1.123
O9 -0.899 -0.092 2.233
H10 -0.084 2.055 0.789
H11 0.346 1.328 -1.844
H12 1.568 0.993 -0.610
H13 1.128 -1.217 -1.607
H14 -0.608 -0.916 -1.590
H15 -0.393 -2.129 0.489
H16 1.452 -1.550 2.354

Bonds of each atom but hydrogen, with their lengths:
N1: C2 1.156
C2: N1 1.156, C3 1.462
C3: C2 1.462, C4 1.536, C8 1.548, H10 1.088
C4: C3 1.536, C5 1.534, H11 1.086, H12 1.088
C5: C4 1.534, C6 1.527, H13 1.088, H14 1.090
C6: C5 1.527, S7 1.822, C8 1.522, H15 1.087
S7: C6 1.822, H16 1.339
C8: C3 1.548, C6 1.522, O9 1.199
O9: C8 1.199

Double bond: C8=O9
Triple bond: N1#C2

SMILES: N#C[C@@H]1CC[C@@H](S)C1=O


Positions:
F1 2.159 1.863 -0.720
C2 1.688 2.490 0.394
F3 2.681 2.453 1.318
C4 0.482 1.760 0.927
N5 -0.620 1.938 0.003
C6 -1.167 0.933 -0.553
C7 -0.830 -0.510 -0.425
C8 -1.838 -1.415 -0.098
C9 -1.525 -2.764 0.005
N10 -0.306 -3.260 -0.217
C11 0.647 -2.388 -0.555
C12 0.443 -1.017 -0.669
H13 1.487 3.527 0.132
H14 0.207 2.245 1.863
H15 0.764 0.726 1.134
H16 -2.019 1.151 -1.194
H17 -2.850 -1.075 0.082
H18 -2.289 -3.482 0.274
H19 1.628 -2.806 -0.744
H20 1.255 -0.366 -0.957

Bonds of each atom but hydrogen, with their lengths:
F1: C2 1.362
C2: F1 1.362, F3 1.357, C4 1.507, H13 1.088
F3: C2 1.357
C4: C2 1.507, N5 1.449, H14 1.089, H15 1.092
N5: C4 1.449, C6 1.272
C6: N5 1.272, C7 1.487, H16 1.088
C7: C6 1.487, C8 1.394, C12 1.392
C8: C7 1.394, C9 1.389, H17 1.083
C9: C8 1.389, N10 1.335, H18 1.082
N10: C9 1.335, C11 1.335
C11: N10 1.335, C12 1.391, H19 1.083
C12: C7 1.392, C11 1.391, H20 1.080

Double bond: N5=C6
Aromatic bonds: C7:C8, C7:C12, C8:C9, C9:N10, N10:C11, C11:C12

SMILES: FC(F)C/N=C\c1ccncc1


Positions:
N1 -0.612 -2.865 -2.196
C2 0.232 -2.597 -1.453
C3 1.276 -2.220 -0.504
C4 1.030 -0.894 0.151
C5 -0.017 -0.102 -0.081
C6 -0.151 1.191 0.630
O7 0.662 1.596 1.438
C8 -1.373 2.017 0.314
O9 -1.390 3.206 1.042
H10 2.234 -2.203 -1.025
H11 1.354 -2.999 0.256
H12 1.775 -0.570 0.868
H13 -0.791 -0.379 -0.787
H14 -2.258 1.410 0.532
H15 -1.379 2.214 -0.764
H16 -0.588 3.194 1.580

Bonds of each atom but hydrogen, with their lengths:
N1: C2 1.156
C2: N1 1.156, C3 1.460
C3: C2 1.460, C4 1.499, H10 1.091, H11 1.091
C4: C3 1.499, C5 1.333, H12 1.084
C5: C4 1.333, C6 1.482, H13 1.084
C6: C5 1.482, O7 1.216, C8 1.508
O7: C6 1.216
C8: C6 1.508, O9 1.394, H14 1.095, H15 1.096
O9: C8 1.394, H16 0.966

Double bonds: C4=C5, C6=O7
Triple bond: N1#C2

SMILES: N#CC/C=C/C(=O)CO


Positions:
C1 2.610 1.052 -0.808
O2 1.688 0.038 -1.230
P3 0.279 -0.022 -0.545
O4 -0.356 1.285 -0.359
O5 -0.520 -1.031 -1.437
C6 -1.184 -0.532 -2.609
O7 0.561 -0.841 0.758
C8 -0.481 -1.182 1.703
C9 -0.934 -0.005 2.539
O10 -1.880 0.819 1.905
H11 3.448 1.009 -1.496
H12 2.134 2.029 -0.849
H13 2.952 0.845 0.203
H14 -1.775 -1.354 -2.997
H15 -1.823 0.306 -2.346
H16 -0.448 -0.224 -3.348
H17 -0.027 -1.941 2.335
H18 -1.324 -1.615 1.164
H19 -0.051 0.558 2.860
H20 -1.418 -0.405 3.431
H21 -1.455 1.212 1.128

Bonds of each atom but hydrogen, with their lengths:
C1: O2 1.434, H11 1.085, H12 1.088, H13 1.087
O2: C1 1.434, P3 1.568
P3: O2 1.568, O4 1.465, O5 1.566, O7 1.565
O4: P3 1.465
O5: P3 1.566, C6 1.436
C6: O5 1.436, H14 1.084, H15 1.086, H16 1.088
O7: P3 1.565, C8 1.447
C8: O7 1.447, C9 1.513, H17 1.087, H18 1.090
C9: C8 1.513, O10 1.406, H19 1.095, H20 1.091
O10: C9 1.406, H21 0.969

Double bond: P3=O4

SMILES: COP(=O)(OC)OCCO


Positions:
C1 2.350 3.378 0.942
C2 2.038 2.091 0.808
C3 1.217 1.575 -0.320
O4 0.110 0.849 0.251
C5 -0.738 0.247 -0.574
S6 -0.641 0.275 -2.209
C7 -1.775 -0.514 0.197
C8 -1.234 -1.856 0.707
C9 -0.681 -2.738 -0.403
O10 -1.611 -2.940 -1.450
H11 1.986 4.118 0.243
H12 2.980 3.722 1.749
H13 2.406 1.360 1.517
H14 1.775 0.887 -0.957
H15 0.831 2.378 -0.946
H16 -2.629 -0.688 -0.451
H17 -2.093 0.096 1.043
H18 -2.055 -2.374 1.204
H19 -0.452 -1.684 1.450
H20 0.248 -2.312 -0.795
H21 -0.445 -3.722 -0.002
H22 -1.592 -2.152 -2.005

Bonds of each atom but hydrogen, with their lengths:
C1: C2 1.331, H11 1.081, H12 1.080
C2: C1 1.331, C3 1.488, H13 1.083
C3: C2 1.488, O4 1.442, H14 1.091, H15 1.089
O4: C3 1.442, C5 1.327
C5: O4 1.327, S6 1.638, C7 1.500
S6: C5 1.638
C7: C5 1.500, C8 1.534, H16 1.086, H17 1.090
C8: C7 1.534, C9 1.522, H18 1.091, H19 1.092
C9: C8 1.522, O10 1.415, H20 1.095, H21 1.088
O10: C9 1.415, H22 0.964

Double bonds: C1=C2, C5=S6

SMILES: C=CCOC(=S)CCCO